**Computed electron affinities of radicals (gas phase, 298.15 K, from a machine-learned potential, ±0.02 eV)**

radical: anion; electron affinity (eV)
CC(C)C1=CN=C[N]1: CC(C)c1cnc[n-]1; 2.536
[CH2]S(=O)(=O)c1cnc[nH]1: [CH2-]S(=O)(=O)c1cnc[nH]1; 2.569
COc1ccc(C2=CN=C[N]2)cc1: COc1ccc(-c2cnc[n-]2)cc1; 2.572
Cc1ccc(C2=CN=C[N]2)cc1: Cc1ccc(-c2cnc[n-]2)cc1; 2.643
CP(C)C1=CN=C[N]1: CP(C)c1cnc[n-]1; 2.681
ClCC1=CN=C[N]1: ClCc1cnc[n-]1; 2.951
CS(=O)(=O)C1=CN=C[N]1: CS(=O)(=O)c1cnc[n-]1; 3.630